# Bond lengths and angles (calculated, isolated molecules, atoms numbered as in the SMILES, hydrogens last)

## C#Cc1nc(O)n[nH]1

| bond | length (Å) |
| --- | --- |
| C1#C2 | 1.205 |
| C2-C3 | 1.419 |
| C3:N4 | 1.327 |
| N4:C5 | 1.353 |
| C5-O6 | 1.335 |
| C5:N7 | 1.320 |
| N7:N8 | 1.355 |
| N8:C3 | 1.343 |

| angle | value (degrees) |
| --- | --- |
| C1-C2-C3 | 178.7 |
| C2-C3-N4 | 127.2 |
| C2-C3-N8 | 123.2 |
| N4-C3-N8 | 109.6 |
| C3-N4-C5 | 102.1 |
| N4-C5-O6 | 122.6 |
| N4-C5-N7 | 116.4 |
| O6-C5-N7 | 121.0 |
| C5-N7-N8 | 101.0 |
| N7-N8-C3 | 110.9 |

## C#Cc1nc(OC(=O)[C@]2(OCC)NCO[C@@H](Cl)[C@@H]2C#N)c[nH]1

| bond | length (Å) |
| --- | --- |
| C1#C2 | 1.206 |
| C2-C3 | 1.419 |
| C3:N4 | 1.321 |
| N4:C5 | 1.352 |
| C5-O6 | 1.373 |
| O6-C7 | 1.338 |
| C7=O8 | 1.201 |
| C7-C9 | 1.535 |
| C9-O10 | 1.417 |
| O10-C11 | 1.425 |
| C11-C12 | 1.508 |
| C9-N13 | 1.423 |
| N13-C14 | 1.438 |
| C14-O15 | 1.419 |
| O15-C16 | 1.378 |
| C16-Cl17 | 1.806 |
| C16-C18 | 1.547 |
| C18-C19 | 1.466 |
| C19#N20 | 1.156 |
| C5:C21 | 1.371 |
| C21:N22 | 1.373 |
| N22:C3 | 1.359 |
| C18-C9 | 1.542 |

| angle | value (degrees) |
| --- | --- |
| C1-C2-C3 | 178.5 |
| C2-C3-N4 | 126.4 |
| C2-C3-N22 | 122.3 |
| N4-C3-N22 | 111.3 |
| C3-N4-C5 | 104.5 |
| N4-C5-O6 | 116.0 |
| N4-C5-C21 | 112.7 |
| O6-C5-C21 | 131.3 |
| C5-O6-C7 | 120.1 |
| O6-C7-O8 | 126.0 |
| O6-C7-C9 | 109.9 |
| O8-C7-C9 | 124.0 |
| C7-C9-O10 | 108.3 |
| C7-C9-N13 | 107.7 |